## Computed reaction energies (gas phase, 298.15 K, ±2 kJ/mol)

| reaction | type | heat of reaction (kJ/mol) | Gibbs energy of reaction (kJ/mol) |
| --- | --- | --- | --- |
| CCCN + methane, C → ethane, CC + ethylamine, CCN | exchange of groups with methane | 11.0 | 8.1 |
| CCCN + chlorine, ClCl → NCCCCl + hydrogen chloride, Cl | chlorination of a saturated carbon | -123.2 | -121.0 |
| CCCN + chlorine, ClCl → CCC(N)Cl + hydrogen chloride, Cl | chlorination of a saturated carbon | -154.0 | -151.0 |
| CCCNC(C)=O + methane, C → ethane, CC + CCCNC=O | exchange of groups with methane | 36.4 | 35.5 |
| CCCNC(C)=O + chlorine, ClCl → CCC(Cl)NC(C)=O + hydrogen chloride, Cl | chlorination of a saturated carbon | -133.6 | -130.0 |
| CCCNC(C)=O + water, O → acetic acid, CC(=O)O + CCCN | hydrolysis of the C(=O)-N bond | 25.5 | 22.0 |
| CCCN[N+](=O)[O-] + chlorine, ClCl → CCC(Cl)N[N+](=O)[O-] + hydrogen chloride, Cl | chlorination of a saturated carbon | -127.6 | -124.2 |
| CCCN[N+](=O)[O-] + methane, C → ethane, CC + CCN[N+](=O)[O-] | exchange of groups with methane | 11.4 | 8.6 |
| CCCN[N+](=O)[O-] + chlorine, ClCl → CC(Cl)CN[N+](=O)[O-] + hydrogen chloride, Cl | chlorination of a saturated carbon | -133.6 | -130.0 |
| CCCN[N+](=O)[O-] + methane, C → propane, CCC + CN[N+](=O)[O-] | exchange of groups with methane | 20.0 | 13.5 |
| CCCOC + chlorine, ClCl → COCC(C)Cl + hydrogen chloride, Cl | chlorination of a saturated carbon | -130.9 | -128.7 |
| CCCOC + methane, C → ethane, CC + CCOC | exchange of groups with methane | 10.6 | 7.4 |
| CCCOC + chlorine, ClCl → COCCCCl + hydrogen chloride, Cl | chlorination of a saturated carbon | -123.2 | -121.1 |